Conformers (computed, gas phase, atoms numbered as in the SMILES, hydrogens last, machine-learned potential, ±0.4 kJ/mol):

C#C[C@H]1N[C@H](N)S[C@H](C)[C@]1(C)C=O:

conformer	shape	relative energy (kJ/mol)
1	N4-C5-N6-H18 177°; C8-C10-C12-O13 -143°; C2 on C3 axial; N6 on C5 equatorial; C9 on C8 equatorial; C11 on C10 equatorial; C12 on C10 axial	0.00
2	N4-C5-N6-H18 -66°; C8-C10-C12-O13 80°; C2 on C3 axial; N6 on C5 equatorial; C9 on C8 equatorial; C11 on C10 equatorial; C12 on C10 axial	2.23
3	N4-C5-N6-H18 76°; C8-C10-C12-O13 174°; C2 on C3 axial; N6 on C5 equatorial; C9 on C8 equatorial; C11 on C10 equatorial; C12 on C10 axial	8.90
4	N4-C5-N6-H18 -66°; C8-C10-C12-O13 116°	21.86

C#C[C@H]1N[C@H](N)S[C@@H](C)[C@]1(C)C=O:

conformer	shape	relative energy (kJ/mol)
1	N4-C5-N6-H18 -67°; C8-C10-C12-O13 41°; C2 on C3 axial; N6 on C5 equatorial; C9 on C8 axial; C11 on C10 equatorial; C12 on C10 axial	0.00
2	N4-C5-N6-H18 74°; C8-C10-C12-O13 40°; C2 on C3 axial; N6 on C5 equatorial; C9 on C8 axial; C11 on C10 equatorial; C12 on C10 axial	10.38
3	N4-C5-N6-H18 -65°; C8-C10-C12-O13 104°	10.97
4	N4-C5-N6-H18 -72°; C8-C10-C12-O13 -136°; hydrogen bond N6-H···O13 2.18 Å	17.66
5	N4-C5-N6-H18 162°; C8-C10-C12-O13 -15°	23.56

c1cc2c(nn1)S[C@H]1CCCC[C@@H]21:

conformer	shape	relative energy (kJ/mol)
1	S7 on C8 equatorial; C3 on C13 axial	0.00
2	S7 on C8 axial; C3 on C13 equatorial	1.43
3	differs in other angles	16.32
4	differs in other angles	17.00
5	differs in other angles	18.53

C/C(=C/C(C)C)c1ccc(F)cc1:

conformer	shape	relative energy (kJ/mol)
1	C2-C3-C4-C5 122°; C1-C2-C7-C8 -122°	0.00
2	C2-C3-C4-C5 -97°; C1-C2-C7-C8 -102°	14.38
3	C2-C3-C4-C5 -63°; C1-C2-C7-C8 88°	17.03

C/C(=C\C(C)C)c1ccc(F)cc1:

conformer	shape	relative energy (kJ/mol)
1	C2-C3-C4-C5 -108°; C1-C2-C7-C8 -146°	0.00
2	C2-C3-C4-C5 -68°; C1-C2-C7-C8 -36°	13.62

C[Si](C)(C)c1nnoc1S[C@H](O)c1cncnc1CCO:

conformer	shape	relative energy (kJ/mol)
1	C1-Si2-C5-N6 -3°; O8-C9-S10-C11 -61°; C9-S10-C11-O12 -58°; S10-C11-O12-H32 -95°; S10-C11-C13-C14 -116°; hydrogen bond O12-H···O21 1.81 Å	0.00
2	C1-Si2-C5-N6 9°; O8-C9-S10-C11 59°; C9-S10-C11-O12 -166°; S10-C11-O12-H32 67°; S10-C11-C13-C14 -103°; hydrogen bond O21-H···N17 2.18 Å	4.32